## Bond lengths and angles, calculated (isolated molecules, atoms numbered as in the SMILES, hydrogens last)

### CN(CCl)[C@]1(/C=N\O)N[C@H]2CCC[C@H]2S1

{"bond": "C1-N2", "length_angstrom": 1.454}
{"bond": "N2-C3", "length_angstrom": 1.395}
{"bond": "C3-Cl4", "length_angstrom": 1.874}
{"bond": "N2-C5", "length_angstrom": 1.465}
{"bond": "C5-C6", "length_angstrom": 1.516}
{"bond": "C6=N7", "length_angstrom": 1.276}
{"bond": "N7-O8", "length_angstrom": 1.402}
{"bond": "C5-N9", "length_angstrom": 1.437}
{"bond": "N9-C10", "length_angstrom": 1.465}
{"bond": "C10-C11", "length_angstrom": 1.539}
{"bond": "C11-C12", "length_angstrom": 1.534}
{"bond": "C12-C13", "length_angstrom": 1.527}
{"bond": "C13-C14", "length_angstrom": 1.528}
{"bond": "C14-S15", "length_angstrom": 1.802}
{"bond": "S15-C5", "length_angstrom": 1.884}
{"bond": "C14-C10", "length_angstrom": 1.554}

{"angle": "C1-N2-C3", "value_degrees": 114.0}
{"angle": "C1-N2-C5", "value_degrees": 115.3}
{"angle": "C3-N2-C5", "value_degrees": 119.3}
{"angle": "N2-C3-Cl4", "value_degrees": 115.6}
{"angle": "N2-C5-C6", "value_degrees": 105.7}
{"angle": "N2-C5-N9", "value_degrees": 111.8}
{"angle": "N2-C5-S15", "value_degrees": 112.4}
{"angle": "C6-C5-N9", "value_degrees": 110.7}
{"angle": "C6-C5-S15", "value_degrees": 109.0}
{"angle": "N9-C5-S15", "value_degrees": 107.3}
{"angle": "C5-C6-N7", "value_degrees": 130.1}
{"angle": "C6-N7-O8", "value_degrees": 113.4}
{"angle": "C5-N9-C10", "value_degrees": 112.8}
{"angle": "N9-C10-C11", "value_degrees": 111.6}

### Nc1ccc(S)o1

{"bond": "N1-C2", "length_angstrom": 1.382}
{"bond": "C2:C3", "length_angstrom": 1.360}
{"bond": "C3:C4", "length_angstrom": 1.431}
{"bond": "C4:C5", "length_angstrom": 1.356}
{"bond": "C5-S6", "length_angstrom": 1.732}
{"bond": "C5:O7", "length_angstrom": 1.384}
{"bond": "O7:C2", "length_angstrom": 1.349}

{"angle": "N1-C2-C3", "value_degrees": 133.5}
{"angle": "N1-C2-O7", "value_degrees": 114.9}
{"angle": "C3-C2-O7", "value_degrees": 111.4}
{"angle": "C2-C3-C4", "value_degrees": 105.4}
{"angle": "C3-C4-C5", "value_degrees": 107.2}
{"angle": "C4-C5-S6", "value_degrees": 132.3}
{"angle": "C4-C5-O7", "value_degrees": 109.3}
{"angle": "S6-C5-O7", "value_degrees": 118.2}
{"angle": "C5-O7-C2", "value_degrees": 106.7}

### O=S(=O)(c1cnnc(Cl)n1)[C@H]1CC[C@H]2C[C@@H]2O1

{"bond": "O1=S2", "length_angstrom": 1.429}
{"bond": "S2=O3", "length_angstrom": 1.431}
{"bond": "S2-C4", "length_angstrom": 1.792}
{"bond": "C4:C5", "length_angstrom": 1.390}
{"bond": "C5:N6", "length_angstrom": 1.330}
{"bond": "N6:N7", "length_angstrom": 1.329}
{"bond": "N7:C8", "length_angstrom": 1.331}
{"bond": "C8-Cl9", "length_angstrom": 1.711}
{"bond": "C8:N10", "length_angstrom": 1.330}
{"bond": "S2-C11", "length_angstrom": 1.798}
{"bond": "C11-C12", "length_angstrom": 1.559}
{"bond": "C12-C13", "length_angstrom": 1.572}
{"bond": "C13-C14", "length_angstrom": 1.507}
{"bond": "C14-C15", "length_angstrom": 1.524}
{"bond": "C15-C16", "length_angstrom": 1.499}
{"bond": "C16-O17", "length_angstrom": 1.408}
{"bond": "N10:C4", "length_angstrom": 1.318}
{"bond": "O17-C11", "length_angstrom": 1.439}
{"bond": "C16-C14", "length_angstrom": 1.476}

{"angle": "O1-S2-O3", "value_degrees": 121.1}
{"angle": "O1-S2-C4", "value_degrees": 108.6}
{"angle": "O1-S2-C11", "value_degrees": 108.4}
{"angle": "O3-S2-C4", "value_degrees": 106.2}
{"angle": "O3-S2-C11", "value_degrees": 109.9}
{"angle": "C4-S2-C11", "value_degrees": 100.8}
{"angle": "S2-C4-C5", "value_degrees": 121.3}
{"angle": "S2-C4-N10", "value_degrees": 116.5}
{"angle": "C5-C4-N10", "value_degrees": 122.2}
{"angle": "C4-C5-N6", "value_degrees": 120.1}
{"angle": "C5-N6-N7", "value_degrees": 118.9}
{"angle": "N6-N7-C8", "value_degrees": 117.8}
{"angle": "N7-C8-Cl9", "value_degrees": 115.8}
{"angle": "N7-C8-N10", "value_degrees": 127.4}

### O=S(=O)(c1cnnc(Cl)n1)[C@H]1CC[C@@H]2C[C@@H]2O1

{"bond": "O1=S2", "length_angstrom": 1.431}
{"bond": "S2=O3", "length_angstrom": 1.434}
{"bond": "S2-C4", "length_angstrom": 1.797}
{"bond": "C4:C5", "length_angstrom": 1.390}
{"bond": "C5:N6", "length_angstrom": 1.331}
{"bond": "N6:N7", "length_angstrom": 1.328}
{"bond": "N7:C8", "length_angstrom": 1.331}
{"bond": "C8-Cl9", "length_angstrom": 1.710}
{"bond": "C8:N10", "length_angstrom": 1.330}
{"bond": "S2-C11", "length_angstrom": 1.814}
{"bond": "C11-C12", "length_angstrom": 1.519}
{"bond": "C12-C13", "length_angstrom": 1.525}
{"bond": "C13-C14", "length_angstrom": 1.509}
{"bond": "C14-C15", "length_angstrom": 1.511}
{"bond": "C15-C16", "length_angstrom": 1.497}
{"bond": "C16-O17", "length_angstrom": 1.416}
{"bond": "N10:C4", "length_angstrom": 1.318}
{"bond": "O17-C11", "length_angstrom": 1.395}
{"bond": "C16-C14", "length_angstrom": 1.494}

{"angle": "O1-S2-O3", "value_degrees": 120.9}
{"angle": "O1-S2-C4", "value_degrees": 108.3}
{"angle": "O1-S2-C11", "value_degrees": 108.4}
{"angle": "O3-S2-C4", "value_degrees": 105.3}
{"angle": "O3-S2-C11", "value_degrees": 111.4}
{"angle": "C4-S2-C11", "value_degrees": 100.5}
{"angle": "S2-C4-C5", "value_degrees": 120.9}
{"angle": "S2-C4-N10", "value_degrees": 117.1}
{"angle": "C5-C4-N10", "value_degrees": 122.0}
{"angle": "C4-C5-N6", "value_degrees": 120.2}
{"angle": "C5-N6-N7", "value_degrees": 118.9}
{"angle": "N6-N7-C8", "value_degrees": 117.7}
{"angle": "N7-C8-Cl9", "value_degrees": 115.8}
{"angle": "N7-C8-N10", "value_degrees": 127.4}

### C=C[C@H]1S[C@]2(O)CCC[C@H]2[C@@H]1CN[C@@]1(O)COC[C@H](C)C1

{"bond": "C1=C2", "length_angstrom": 1.333}
{"bond": "C2-C3", "length_angstrom": 1.490}
{"bond": "C3-S4", "length_angstrom": 1.858}
{"bond": "S4-C5", "length_angstrom": 1.804}
{"bond": "C5-O6", "length_angstrom": 1.430}
{"bond": "C5-C7", "length_angstrom": 1.520}
{"bond": "C7-C8", "length_angstrom": 1.556}
{"bond": "C8-C9", "length_angstrom": 1.559}
{"bond": "C9-C10", "length_angstrom": 1.524}
{"bond": "C10-C11", "length_angstrom": 1.515}
{"bond": "C11-C12", "length_angstrom": 1.523}
{"bond": "C12-N13", "length_angstrom": 1.461}
{"bond": "N13-C14", "length_angstrom": 1.457}
{"bond": "C14-O15", "length_angstrom": 1.413}
{"bond": "C14-C16", "length_angstrom": 1.530}
{"bond": "C16-O17", "length_angstrom": 1.405}
{"bond": "O17-C18", "length_angstrom": 1.418}
{"bond": "C18-C19", "length_angstrom": 1.522}
{"bond": "C19-C20", "length_angstrom": 1.524}
{"bond": "C19-C21", "length_angstrom": 1.534}
{"bond": "C11-C3", "length_angstrom": 1.547}
{"bond": "C21-C14", "length_angstrom": 1.530}
{"bond": "C10-C5", "length_angstrom": 1.519}

{"angle": "C1-C2-C3", "value_degrees": 123.8}
{"angle": "C2-C3-S4", "value_degrees": 111.2}
{"angle": "C2-C3-C11", "value_degrees": 112.9}
{"angle": "S4-C3-C11", "value_degrees": 107.2}
{"angle": "C3-S4-C5", "value_degrees": 92.5}
{"angle": "S4-C5-O6", "value_degrees": 111.0}
{"angle": "S4-C5-C7", "value_degrees": 121.6}
{"angle": "S4-C5-C10", "value_degrees": 104.2}
{"angle": "O6-C5-C7", "value_degrees": 109.0}
{"angle": "O6-C5-C10", "value_degrees": 107.4}
{"angle": "C7-C5-C10", "value_degrees": 102.3}
{"angle": "C5-C7-C8", "value_degrees": 101.9}
{"angle": "C7-C8-C9", "value_degrees": 106.8}
{"angle": "C8-C9-C10", "value_degrees": 102.9}

### C=C[C@H]1S[C@@]2(O)CCC[C@H]2[C@@H]1CN[C@@]1(O)COC[C@H](C)C1

{"bond": "C1=C2", "length_angstrom": 1.332}
{"bond": "C2-C3", "length_angstrom": 1.504}
{"bond": "C3-S4", "length_angstrom": 1.834}
{"bond": "S4-C5", "length_angstrom": 1.854}
{"bond": "C5-O6", "length_angstrom": 1.398}
{"bond": "C5-C7", "length_angstrom": 1.541}
{"bond": "C7-C8", "length_angstrom": 1.530}
{"bond": "C8-C9", "length_angstrom": 1.526}
{"bond": "C9-C10", "length_angstrom": 1.531}
{"bond": "C10-C11", "length_angstrom": 1.528}
{"bond": "C11-C12", "length_angstrom": 1.529}
{"bond": "C12-N13", "length_angstrom": 1.460}
{"bond": "N13-C14", "length_angstrom": 1.436}
{"bond": "C14-O15", "length_angstrom": 1.431}
{"bond": "C14-C16", "length_angstrom": 1.529}
{"bond": "C16-O17", "length_angstrom": 1.408}
{"bond": "O17-C18", "length_angstrom": 1.417}
{"bond": "C18-C19", "length_angstrom": 1.522}
{"bond": "C19-C20", "length_angstrom": 1.521}
{"bond": "C19-C21", "length_angstrom": 1.526}
{"bond": "C11-C3", "length_angstrom": 1.538}
{"bond": "C21-C14", "length_angstrom": 1.524}
{"bond": "C10-C5", "length_angstrom": 1.553}

{"angle": "C1-C2-C3", "value_degrees": 127.8}
{"angle": "C2-C3-S4", "value_degrees": 110.2}
{"angle": "C2-C3-C11", "value_degrees": 117.3}
{"angle": "S4-C3-C11", "value_degrees": 106.6}
{"angle": "C3-S4-C5", "value_degrees": 96.4}
{"angle": "S4-C5-O6", "value_degrees": 111.0}
{"angle": "S4-C5-C7", "value_degrees": 112.7}
{"angle": "S4-C5-C10", "value_degrees": 105.5}
{"angle": "O6-C5-C7", "value_degrees": 107.7}
{"angle": "O6-C5-C10", "value_degrees": 113.9}
{"angle": "C7-C5-C10", "value_degrees": 106.1}
{"angle": "C5-C7-C8", "value_degrees": 104.6}
{"angle": "C7-C8-C9", "value_degrees": 102.4}
{"angle": "C8-C9-C10", "value_degrees": 102.6}